Relaxed molecules, calculated positions (Å). Atoms in the order of the SMILES, hydrogens last

**O=C(O)/C=C(/C(F)F)C1CC1**

Positions:
O1 1.786 1.866 -0.845
C2 0.982 2.256 -0.034
O3 0.937 3.546 0.367
C4 -0.062 1.475 0.654
C5 -0.280 0.163 0.472
C6 -1.375 -0.486 1.280
F7 -2.293 -1.055 0.447
F8 -2.045 0.403 2.047
C9 0.515 -0.717 -0.408
C10 0.353 -2.219 -0.418
C11 -0.122 -1.423 -1.590
H12 1.636 4.002 -0.119
H13 -0.678 2.030 1.343
H14 -0.989 -1.268 1.932
H15 1.507 -0.348 -0.601
H16 1.260 -2.795 -0.519
H17 -0.403 -2.671 0.205
H18 -1.187 -1.317 -1.715
H19 0.459 -1.439 -2.498

Bonds of each atom but hydrogen, with their lengths:
O1: C2 1.207
C2: O1 1.207, O3 1.352, C4 1.474
O3: C2 1.352, H12 0.966
C4: C2 1.474, C5 1.342, H13 1.078
C5: C4 1.342, C6 1.508, C9 1.477
C6: C5 1.508, F7 1.364, F8 1.352, H14 1.089
F7: C6 1.364
F8: C6 1.352
C9: C5 1.477, C10 1.511, C11 1.517, H15 1.076
C10: C9 1.511, C11 1.494, H16 1.079, H17 1.079
C11: C9 1.517, C10 1.494, H18 1.078, H19 1.078

Angles: O1–C2–O3 122°, O1–C2–C4 128°, O3–C2–C4 110°, C2–C4–C5 125°, C4–C5–C6 118°, C4–C5–C9 125°, C6–C5–C9 117°, C5–C6–F7 110°, C5–C6–F8 112°, F7–C6–F8 107°, C5–C9–C10 123°, C5–C9–C11 121°, C10–C9–C11 59°, C9–C10–C11 61°, C9–C11–C10 60°

**N#CCCS(N)(=O)=O**

Positions:
N1 3.377 1.586 0.276
C2 2.398 0.997 0.450
C3 1.149 0.263 0.642
C4 0.079 0.763 -0.324
S5 -1.449 -0.107 -0.111
N6 -1.054 -1.643 -0.550
O7 -1.739 -0.138 1.287
O8 -2.366 0.421 -1.065
H9 1.338 -0.797 0.478
H10 0.812 0.392 1.669
H11 -0.166 1.809 -0.147
H12 0.376 0.642 -1.363
H13 -1.278 -2.296 0.188
H14 -1.476 -1.896 -1.432

Bonds of each atom but hydrogen, with their lengths:
N1: C2 1.156
C2: N1 1.156, C3 1.461
C3: C2 1.461, C4 1.526, H9 1.089, H10 1.089
C4: C3 1.526, S5 1.771, H11 1.089, H12 1.087
S5: C4 1.771, N6 1.646, O7 1.428, O8 1.425
N6: S5 1.646, H13 1.011, H14 1.010
O7: S5 1.428
O8: S5 1.425

Angles: N1–C2–C3 179°, C2–C3–C4 111°, C3–C4–S5 112°, C4–S5–N6 103°, C4–S5–O7 108°, C4–S5–O8 107°, N6–S5–O7 107°, N6–S5–O8 109°, O7–S5–O8 122°